## Conformers (computed, isolated molecules, atoms numbered as in the SMILES, hydrogens last, ±0.004 eV)

### C[S@](=O)C/C=C/CN

conformer: shape | relative energy (eV)
1: C1-S2-C4-C5 63°; S2-C4-C5-C6 -118°; C5-C6-C7-N8 -123°; C6-C7-N8-H18 70° | 0.000
2: C1-S2-C4-C5 63°; S2-C4-C5-C6 -121°; C5-C6-C7-N8 -2°; C6-C7-N8-H18 -59° | 0.004
3: C1-S2-C4-C5 -73°; S2-C4-C5-C6 114°; C5-C6-C7-N8 -121°; C6-C7-N8-H18 66° | 0.016
4: C1-S2-C4-C5 173°; S2-C4-C5-C6 117°; C5-C6-C7-N8 1°; C6-C7-N8-H18 -60° | 0.024
5: C1-S2-C4-C5 -72°; S2-C4-C5-C6 116°; C5-C6-C7-N8 7°; C6-C7-N8-H18 -173° | 0.024

### C[S@](=O)C/C=C/Cl

1: C1-S2-C4-C5 62°; S2-C4-C5-C6 -122° | 0.000
2: C1-S2-C4-C5 53°; S2-C4-C5-C6 75° | 0.006
3: C1-S2-C4-C5 -71°; S2-C4-C5-C6 117° | 0.013
4: C1-S2-C4-C5 -61°; S2-C4-C5-C6 -95° | 0.026
5: C1-S2-C4-C5 175°; S2-C4-C5-C6 118° | 0.028

### C[S@](=O)C/C=C\Cl

1: C1-S2-C4-C5 63°; S2-C4-C5-C6 -113° | 0.000
2: C1-S2-C4-C5 -75°; S2-C4-C5-C6 110° | 0.034
3: C1-S2-C4-C5 175°; S2-C4-C5-C6 118° | 0.049
4: C1-S2-C4-C5 -63°; S2-C4-C5-C6 -85° | 0.066
5: C1-S2-C4-C5 177°; S2-C4-C5-C6 -112° | 0.104

### C[S@](=O)C/C=C/S

1: C1-S2-C4-C5 62°; S2-C4-C5-C6 -121°; C5-C6-S7-H15 -2° | 0.000
2: C1-S2-C4-C5 -72°; S2-C4-C5-C6 113°; C5-C6-S7-H15 1° | 0.016
3: C1-S2-C4-C5 54°; S2-C4-C5-C6 73°; C5-C6-S7-H15 -177° | 0.022
4: C1-S2-C4-C5 -71°; S2-C4-C5-C6 112°; C5-C6-S7-H15 -157° | 0.026
5: C1-S2-C4-C5 174°; S2-C4-C5-C6 117°; C5-C6-S7-H15 3° | 0.030

### CS/C=C/CBr

1: C1-S2-C3-C4 -179°; C3-C4-C5-Br6 -113° | 0.000
2: C1-S2-C3-C4 -179°; C3-C4-C5-Br6 0° | 0.057

### CS/C=C/CC(F)(F)F

1: C1-S2-C3-C4 178°; C3-C4-C5-C6 117°; C4-C5-C6-F7 178° | 0.000
2: C1-S2-C3-C4 -180°; C3-C4-C5-C6 0°; C4-C5-C6-F7 -180° | 0.067